## Reaction enthalpies from bond strengths (calculated, gas phase, 298.15 K, bond dissociation enthalpies in kJ/mol, machine-learned potential, ±2 kJ/mol)

CC(CN)CC(N)=O + bromine (BrBr) → CC(Br)CC(N)=O + NCBr: ΔH -42.6 kJ/mol
  broken: C-C in CC(CN)CC(N)=O 347.1, Br-Br in bromine (BrBr) 192.5
  formed: C-Br in CC(Br)CC(N)=O 297.1, C-Br in NCBr 285.1

CC(CN)CCCO + hydrogen fluoride (F) → CC(CF)CCCO + ammonia (N): ΔH 13.5 kJ/mol
  broken: C-N in CC(CN)CCCO 365.1, F-H in hydrogen fluoride (F) 570.3
  formed: C-F in CC(CF)CCCO 473.3, N-H in ammonia (N) 448.6

CC(CN)CCN + chloromethane (CCl) → ethane (CC) + NCCC(Cl)CN: ΔH -23.4 kJ/mol
  broken: C-C in CC(CN)CCN 368.5, C-Cl in chloromethane (CCl) 349.7
  formed: C-C in ethane (CC) 376.5, C-Cl in NCCC(Cl)CN 365.1

CC(CN)CN + bromine (BrBr) → NBr + CC(CN)CBr: ΔH 31.3 kJ/mol
  broken: N-C in CC(CN)CN 359.6, Br-Br in bromine (BrBr) 192.5
  formed: N-Br in NBr 217.8, C-Br in CC(CN)CBr 303.0